Electron affinities of radicals, computed (gas phase, 298.15 K, ±0.019 eV)

radical,anion,electron affinity (eV)
N#CCC(=O)[CH]O,N#CCC(=O)[CH-]O,2.005
N#C[CH]CC(=O)Br,N#C[CH-]CC(=O)Br,2.245
N#CCC(=O)C[O],N#CCC(=O)C[O-],2.946
N#CC[CH]C(=O)Br,N#CC[CH-]C(=O)Br,3.190
NC(=O)[CH]C(=O)C(N)=O,NC(=O)[CH-]C(=O)C(N)=O,3.254
N#C[CH]C(=O)CO,N#C[CH-]C(=O)CO,3.263
[NH]C(=O)CC(=O)C(N)=O,[NH-]C(=O)CC(=O)C(N)=O,3.625
[NH]C(=O)C(=O)CC(N)=O,[NH-]C(=O)C(=O)CC(N)=O,3.936